**Reaction enthalpies from bond strengths, calculated (gas phase, 298.15 K, bond dissociation enthalpies in kJ/mol, ±3 kJ/mol)**

C=Cc1nc(N(C)C)cc(C(F)(F)F)n1 + ammonia, N -> C=CN + CN(C)c1cc(C(F)(F)F)ncn1: ΔH 47.3 kJ/mol
  broken: C-C in C=Cc1nc(N(C)C)cc(C(F)(F)F)n1 480.0, N-H in ammonia, N 448.6
  formed: C-N in C=CN 427.3, C-H in CN(C)c1cc(C(F)(F)F)ncn1 454.0

CC(=O)Oc1ccc2ccc(S(C)(=O)=O)cc2n1 + hydrogen bromide, Br -> CC(=O)OBr + CS(=O)(=O)c1ccc2cccnc2c1: ΔH 152.1 kJ/mol
  broken: O-C in CC(=O)Oc1ccc2ccc(S(C)(=O)=O)cc2n1 411.2, Br-H in hydrogen bromide, Br 364.7
  formed: O-Br in CC(=O)OBr 177.8, C-H in CS(=O)(=O)c1ccc2cccnc2c1 446.0

CC(O)[N+](=O)[O-] + ammonia, N -> hydroxylamine, NO + CC[N+](=O)[O-]: ΔH 179.3 kJ/mol
  broken: O-C in CC(O)[N+](=O)[O-] 397.1, N-H in ammonia, N 448.6
  formed: O-N in hydroxylamine, NO 265.9, C-H in CC[N+](=O)[O-] 400.5